Bond strengths of CC(C)(C)COc1ccccc1, computed (isolated molecules, 298.15 K, ±0.5 kcal/mol):

bond,radicals formed,bond dissociation enthalpy (kcal/mol)
C-O,[CH2]C(C)(C)C + [O]c1ccccc1,68.6
C-C,C[C](C)C + [CH2]Oc1ccccc1,86.2
C-C,[CH3] + C[C](C)COc1ccccc1,88.7
C-H,CC(C)(C)[CH]Oc1ccccc1 + [H],97.0
C-O,CC(C)(C)C[O] + [c]1ccccc1,101.4
C-H,[CH2]C(C)(C)COc1ccccc1 + [H],102.6
C-H,CC(C)(C)COc1c[c]ccc1 + [H],112.3
C-H,CC(C)(C)COc1[c]cccc1 + [H],112.6
C-H,CC(C)(C)COc1cc[c]cc1 + [H],113.6